# Reaction enthalpies from bond strengths, calculated (gas phase, 298.15 K, bond dissociation enthalpies in kcal/mol, ±0.5 kcal/mol)

C=CC(C)(C)CC(C)=O + Cl → C=CC(C)(C)CCl + CC=O: ΔH 11.3 kcal/mol
  broken: C-C in C=CC(C)(C)CC(C)=O 83.1, Cl-H in Cl 103.0
  formed: C-Cl in C=CC(C)(C)CCl 85.7, C-H in CC=O 89.1